## Calculated electron affinities of radicals (isolated molecules, 298.15 K, machine-learned potential, ±2 kJ/mol)

{"radical": "O=C(C=CC(O)[S])c1ccncc1", "anion": "O=C(C=CC(O)[S-])c1ccncc1", "electron_affinity_kj_per_mol": 294.6}
{"radical": "O=C([CH]c1ccccc1)c1cccc(S)c1", "anion": "O=C([CH-]c1ccccc1)c1cccc(S)c1", "electron_affinity_kj_per_mol": 232.2}
{"radical": "O=C(Cc1ccccc1)c1cccc([S])c1", "anion": "O=C(Cc1ccccc1)c1cccc([S-])c1", "electron_affinity_kj_per_mol": 259.5}
{"radical": "[CH2]C(=O)Oc1cc(-c2ccccc2)no1", "anion": "[CH2-]C(=O)Oc1cc(-c2ccccc2)no1", "electron_affinity_kj_per_mol": 259.3}
{"radical": "N#C[CH]C(=O)c1cccc(C(F)(F)F)c1", "anion": "N#C[CH-]C(=O)c1cccc(C(F)(F)F)c1", "electron_affinity_kj_per_mol": 318.0}
{"radical": "[CH2]C(=O)CNc1cccc(C)c1", "anion": "[CH2-]C(=O)CNc1cccc(C)c1", "electron_affinity_kj_per_mol": 222.0}
{"radical": "CC(=O)[CH]Nc1cccc(C)c1", "anion": "CC(=O)[CH-]Nc1cccc(C)c1", "electron_affinity_kj_per_mol": 143.4}
{"radical": "CC(=O)C[N]c1cccc(C)c1", "anion": "CC(=O)C[N-]c1cccc(C)c1", "electron_affinity_kj_per_mol": 193.8}
{"radical": "CO[N]C(=O)Nc1ccc(N)cc1", "anion": "CO[N-]C(=O)Nc1ccc(N)cc1", "electron_affinity_kj_per_mol": 205.5}
{"radical": "CONC(=O)[N]c1ccc(N)cc1", "anion": "CONC(=O)[N-]c1ccc(N)cc1", "electron_affinity_kj_per_mol": 235.0}
{"radical": "CONC(=O)Nc1ccc([NH])cc1", "anion": "CONC(=O)Nc1ccc([NH-])cc1", "electron_affinity_kj_per_mol": 177.9}
{"radical": "CC(C)(c1cc(Cl)cc2c1[N]N=N2)C(N)S(=O)(=O)C(CN)NN", "anion": "CC(C)(c1cc(Cl)cc2nn[n-]c12)C(N)S(=O)(=O)C(CN)NN", "electron_affinity_kj_per_mol": 398.5}
{"radical": "CC(C)([C](N)S(=O)(=O)C(CN)NN)c1cc(Cl)cc2nn[nH]c12", "anion": "CC(C)(c1cc(Cl)cc2nn[nH]c12)[C-](N)S(=O)(=O)C(CN)NN", "electron_affinity_kj_per_mol": 207.6}
{"radical": "CC(C)(c1cc(Cl)cc2nn[nH]c12)C(N)S(=O)(=O)[C](CN)NN", "anion": "CC(C)(c1cc(Cl)cc2nn[nH]c12)C(N)S(=O)(=O)[C-](CN)NN", "electron_affinity_kj_per_mol": 221.4}